Calculated bond strengths (gas phase, 298.15 K, some bonds left out, from a machine-learned potential, ±3 kJ/mol)

OCCC(=S)OC(F)(F)F:

bond  radicals formed               bond dissociation enthalpy (kJ/mol)
C-O   [OH] + [CH2]CC(=S)OC(F)(F)F   396
C-C   [CH2]O + [CH2]C(=S)OC(F)(F)F  307
C-C   [CH2]CO + FC(F)(F)O[C]=S      373
C-O   OCC[C]=S + [O]C(F)(F)F        395
C-O   [O]C(=S)CCO + F[C](F)F        291
C-F   OCCC(=S)O[C](F)F + [F]        524
O-H   [O]CCC(=S)OC(F)(F)F + [H]     444
C-H   O[CH]CC(=S)OC(F)(F)F + [H]    394
C-H   OC[CH]C(=S)OC(F)(F)F + [H]    362

CC(C)C(O)=CC(=O)Cc1ccc(F)cc1:

bond  radicals formed                         bond dissociation enthalpy (kJ/mol)
C-C   [CH3] + C[CH]C(O)=CC(=O)Cc1ccc(F)cc1    326
C-O   CC(C)[C]=CC(=O)Cc1ccc(F)cc1 + [OH]      497
C-C   [CH]=C(O)C(C)C + O=[C]Cc1ccc(F)cc1      461
C-C   CC(C)C(O)=C[C]=O + [CH2]c1ccc(F)cc1     317
C-C   [CH2]C(=O)C=C(O)C(C)C + Fc1cc[c]cc1     407
C-F   CC(C)C(O)=CC(=O)Cc1cc[c]cc1 + [F]       530
C-H   [CH2]C(C)C(O)=CC(=O)Cc1ccc(F)cc1 + [H]  429
C-H   C[C](C)C(O)=CC(=O)Cc1ccc(F)cc1 + [H]    358
O-H   CC(C)C([O])=CC(=O)Cc1ccc(F)cc1 + [H]    394
C-H   CC(C)C(O)=[C]C(=O)Cc1ccc(F)cc1 + [H]    487
C-H   CC(C)C(O)=CC(=O)[CH]c1ccc(F)cc1 + [H]   345
C-H   CC(C)C(O)=CC(=O)Cc1[c]cc(F)cc1 + [H]    473
C-H   CC(C)C(O)=CC(=O)Cc1c[c]c(F)cc1 + [H]    482

CS(=O)(=O)c1cccc(Cc2ccccc2)n1:

bond  radicals formed                          bond dissociation enthalpy (kJ/mol)
C-S   [CH3] + O=[S](=O)c1cccc(Cc2ccccc2)n1     305
C-S   C[S](=O)=O + [c]1cccc(Cc2ccccc2)n1       323
C-C   CS(=O)(=O)c1ccc[c]n1 + [CH2]c1ccccc1     374
C-C   [CH2]c1cccc(S(C)(=O)=O)n1 + [c]1ccccc1   387
C-H   [CH2]S(=O)(=O)c1cccc(Cc2ccccc2)n1 + [H]  438
C-H   CS(=O)(=O)c1[c]ccc(Cc2ccccc2)n1 + [H]    486
C-H   CS(=O)(=O)c1c[c]cc(Cc2ccccc2)n1 + [H]    470
C-H   CS(=O)(=O)c1cc[c]c(Cc2ccccc2)n1 + [H]    475
C-H   CS(=O)(=O)c1cccc([CH]c2ccccc2)n1 + [H]   343
C-H   CS(=O)(=O)c1cccc(Cc2[c]cccc2)n1 + [H]    471
C-H   CS(=O)(=O)c1cccc(Cc2c[c]ccc2)n1 + [H]    471
C-H   CS(=O)(=O)c1cccc(Cc2cc[c]cc2)n1 + [H]    472

CSCC(=O)Nc1cccc([N+](=O)[O-])c1:

bond  radicals formed                            bond dissociation enthalpy (kJ/mol)
C-S   [CH3] + O=C(C[S])Nc1cccc([N+](=O)[O-])c1   314
C-S   C[S] + [CH2]C(=O)Nc1cccc([N+](=O)[O-])c1   297
C-C   [CH2]SC + O=[C]Nc1cccc([N+](=O)[O-])c1     345
C-N   CSC[C]=O + [NH]c1cccc([N+](=O)[O-])c1      365
C-N   CSCC([NH])=O + O=[N+]([O-])c1c[c]ccc1      472
C-H   [CH2]SCC(=O)Nc1cccc([N+](=O)[O-])c1 + [H]  398
C-H   CS[CH]C(=O)Nc1cccc([N+](=O)[O-])c1 + [H]   373
N-H   CSCC(=O)[N]c1cccc([N+](=O)[O-])c1 + [H]    417
C-H   CSCC(=O)Nc1[c]ccc([N+](=O)[O-])c1 + [H]    476
C-H   CSCC(=O)Nc1c[c]cc([N+](=O)[O-])c1 + [H]    474
C-H   CSCC(=O)Nc1cc[c]c([N+](=O)[O-])c1 + [H]    486
C-H   CSCC(=O)Nc1[c]c([N+](=O)[O-])ccc1 + [H]    486
C-N   CSCC(=O)Nc1c[c]ccc1 + O=[N+][O-]           307